Reaction energies, computed (gas phase, 298.15 K, ±4 kJ/mol)

| reaction | heat of reaction (kJ/mol) | Gibbs energy of reaction (kJ/mol) |
| --- | --- | --- |
| NC(=O)CC(=O)c1cccc(C(N)=O)c1 + O[N+](=O)[O-] = NC(=O)CC(=O)c1cc(C(N)=O)ccc1[N+](=O)[O-] + O | -94 | -88 |
| NC(=O)CC(=O)c1cccc(F)c1 + [H][H] = NC(=O)CC(O)c1cccc(F)c1 | -64 | -28 |